# Enthalpies of isomers, calculated (gas phase, 298.15 K)

## C14H19PS (±0.3 kcal/mol)

isomer: ΔH relative to the lowest isomer listed (kcal/mol)
- C=C[C@H](Cc1ccccc1)S/C=C\P(C)C: 0.7
- C=C[C@H](Cc1ccccc1)S/C=C/P(C)C: 0.0

## C16H25N5OS2 (±0.3 kcal/mol)

- CO[C@H](CCCc1cnsc1)[C@](C)(c1ccnnn1)[C@@H](S)N(C)C: 2.9
- CO[C@H](CCCc1cnsc1)[C@@](C)(c1ccnnn1)[C@@H](S)N(C)C: 2.1
- CO[C@H](CCCc1cnsc1)[C@](C)(c1ccnnn1)[C@H](S)N(C)C: 1.6
- CO[C@H](CCCc1cnsc1)[C@@](C)(c1ccnnn1)[C@H](S)N(C)C: 0.0

## C11H16N2O2 (±0.7 kcal/mol)

- COc1ncncc1C[C@H]1CCCOC1: 17.8
- COC(=O)c1ccc(CN)cc1N(C)C: 17.7
- COCCN(C=O)Cc1ccc(N)cc1: 15.0
- COCCNC(=O)Cc1ccc(N)cc1: 5.4
- COC(=O)C[C@H](CN)c1ccc(N)cc1: 0.0

## C5H6N2O5 (±0.2 kcal/mol)

- O=C(/C=C/C[N+](=O)[O-])C[N+](=O)[O-]: 0.1
- O=C(/C=C\C[N+](=O)[O-])C[N+](=O)[O-]: 0.0

## C12H13F3O (±0.7 kcal/mol)

- FC(F)(F)[C@H]1CCC[C@@H](c2ccccc2)O1: 5.2
- CC(=O)CCCc1ccc(C(F)(F)F)cc1: 0.0

## C10H11F3N2 (±0.2 kcal/mol)

- CN(c1ccccc1)[C@H]1C[N@@]1C(F)(F)F: 3.8
- CN(c1ccccc1)[C@H]1C[N@]1C(F)(F)F: 0.0

## C6H9FO2 (±0.4 kcal/mol)

- O=CC[C@H](F)C[C@H]1CO1: 26.1
- O=C(CCF)C[C@H]1CO1: 25.2
- O=CCC(CF)CC=O: 6.3
- CCCOC(=O)/C=C/F: 0.7
- CC(=O)O[C@H]1CC[C@@H]1F: 0.0

## C10H22N2O (±0.2 kcal/mol)

- CN[C@H]1CCCO[C@@H]1NC(C)(C)C: 1.0
- CN[C@H]1CCCO[C@H]1NC(C)(C)C: 0.0